Distorted molecules, calculated positions (Å), displacements from the relaxed shape (Å), forces (kJ/mol/Å, ±0.9) and work on the way back, half of force times distance (kJ/mol). Atoms in the order of the SMILES, hydrogens last

**N#CCc1cc(C(F)F)n[nH]1**

16
positions, displacements, forces, work
N -3.696 -0.392 1.807 -0.054 -0.054 0.042 9.9 16.0 29.8 0.1
C -2.560 -0.598 1.893 -0.019 0.090 0.145 150.9 -69.1 -115.3 12.9
C -1.093 -0.978 1.693 0.038 0.090 0.032 -303.8 -416.2 -103.5 26.2
C -0.421 -0.344 0.598 0.017 -0.015 0.043 -215.7 350.7 -213.2 9.0
C 0.833 -0.334 0.136 -0.022 0.075 0.043 299.4 -296.0 14.0 14.1
C 0.998 0.414 -0.991 0.092 -0.123 -0.042 -707.5 353.7 83.4 56.0
C 2.026 0.896 -1.813 -0.020 0.005 0.018 117.0 327.8 -297.6 3.0
F 2.490 -0.029 -2.616 0.070 0.153 -0.038 41.0 -231.6 -197.6 12.5
F 3.117 1.215 -1.111 -0.014 -0.020 -0.024 81.3 107.0 123.1 3.1
N -0.346 1.187 -1.162 -0.090 0.032 -0.040 338.1 -317.2 108.9 22.5
N -1.066 0.603 -0.194 -0.009 -0.008 0.003 304.5 -86.1 -17.4 1.1
H -0.640 -0.847 2.588 0.016 0.007 -0.030 159.9 47.6 264.4 2.5
H -1.036 -2.194 1.492 0.033 -0.051 -0.004 -49.6 278.2 63.2 8.0
H 1.528 -1.103 0.471 -0.116 -0.059 0.020 22.1 52.4 6.6 2.8
H 1.737 1.815 -2.563 -0.064 0.103 -0.065 22.8 -190.1 225.7 17.9
H -1.993 0.823 -0.138 0.021 -0.089 -0.012 -270.5 73.1 25.2 6.2

Sum of the work: 197.9 kJ/mol. Energy above the relaxed shape: 221.8 kJ/mol

**O=C(N[SiH3])NC(F)F**

14
positions, displacements, forces, work
O 0.281 -1.227 -0.511 0.035 0.028 0.051 -8.9 72.3 -11.9 -0.6
C 0.090 -0.082 -0.116 0.010 0.053 -0.002 70.7 38.2 67.6 -1.3
N -1.166 0.293 0.347 -0.028 0.033 -0.015 175.7 -167.3 -128.7 4.3
Si -2.417 -0.911 0.272 0.029 -0.011 -0.029 6.1 29.1 83.3 1.3
N 1.159 0.876 -0.026 0.075 0.067 0.046 -112.9 -671.5 -342.6 34.6
C 2.458 0.355 -0.482 0.059 -0.120 -0.050 -92.6 1013.0 519.7 76.5
F 2.962 1.425 -1.313 0.050 -0.002 -0.066 -12.5 -258.5 136.4 4.6
F 3.174 0.398 0.751 -0.036 -0.060 0.091 28.8 -70.4 -251.1 9.8
H -1.221 1.174 0.733 0.029 -0.029 0.041 -48.2 189.9 83.7 1.7
H -2.691 -1.333 -1.046 0.056 -0.046 0.038 -12.7 -28.0 -116.1 1.9
H -2.150 -2.057 1.112 -0.012 0.021 -0.007 21.1 -31.9 25.7 0.6
H -3.565 -0.209 0.809 0.017 -0.049 -0.070 -41.4 26.2 16.4 1.6
H 0.963 1.684 0.407 0.012 0.007 -0.010 19.3 338.1 157.0 -0.5
H 2.394 -0.506 -0.919 -0.025 -0.012 -0.001 7.3 -479.1 -239.2 -2.9

Sum of the work: 131.5 kJ/mol. Energy above the relaxed shape: 131.1 kJ/mol

**O=c1ccoc(-c2ccc(C(F)(F)F)cc2)c1**

24
positions, displacements, forces, work
O 2.423 -3.013 2.959 -0.021 0.012 -0.003 27.0 -17.0 1.4 0.4
C 2.422 -2.071 2.186 0.010 -0.004 -0.018 -181.0 31.7 -17.5 0.8
C 3.547 -1.251 1.859 -0.038 0.011 -0.012 204.2 -20.7 49.0 4.3
C 3.478 -0.210 1.025 0.001 0.013 -0.007 -51.8 -24.6 -15.9 0.1
O 2.320 0.136 0.409 -0.002 -0.018 -0.025 62.9 22.6 6.4 0.3
C 1.200 -0.576 0.703 0.006 -0.021 -0.001 -11.0 195.9 -151.7 2.0
C 0.056 -0.016 -0.012 0.036 0.003 -0.008 -119.0 29.6 -23.0 2.0
C -1.080 -0.801 -0.237 0.013 0.025 0.004 71.0 -196.4 83.6 1.8
C -2.183 -0.324 -0.879 0.025 -0.010 0.010 -79.8 46.7 -53.3 1.5
C -2.177 1.004 -1.281 0.037 -0.008 0.024 -168.8 -12.5 -81.6 4.1
C -3.384 1.556 -2.031 0.010 -0.012 0.015 42.3 60.8 -20.0 0.3
F -3.238 1.545 -3.366 -0.046 -0.005 0.005 52.6 5.7 0.1 1.2
F -4.495 0.879 -1.820 0.014 0.008 -0.010 -44.5 -33.9 61.6 0.8
F -3.606 2.847 -1.691 0.029 0.007 0.018 3.8 -44.3 -1.0 0.1
C -1.101 1.822 -1.059 0.005 -0.002 0.024 -67.1 59.8 -58.7 0.9
C -0.008 1.321 -0.442 -0.015 0.012 -0.005 184.5 -77.2 85.5 2.1
C 1.172 -1.586 1.528 -0.021 0.023 -0.018 79.4 -211.1 175.7 4.8
H 4.517 -1.521 2.311 -0.022 -0.015 0.000 -59.1 27.8 -28.0 -0.4
H 4.312 0.416 0.742 0.021 -0.004 0.003 -14.7 2.9 -1.2 0.2
H -1.108 -1.869 0.086 -0.021 -0.006 0.024 23.4 101.2 -28.2 0.9
H -3.043 -0.959 -1.091 0.023 -0.018 -0.019 28.3 19.0 15.4 0.0
H -1.132 2.842 -1.398 -0.014 -0.012 0.008 3.6 18.7 2.3 0.1
H 0.849 1.951 -0.289 -0.017 0.014 -0.029 15.1 10.8 7.8 0.2
H 0.256 -2.097 1.782 -0.016 0.031 0.016 -1.5 4.3 -8.6 0.0

Sum of the work: 28.5 kJ/mol. Energy above the relaxed shape: 28.0 kJ/mol

**CSSCB(O)O**

14
positions, displacements, forces, work
C -1.261 2.252 1.124 -0.002 -0.027 0.007 -18.6 40.7 26.2 0.4
S -1.579 0.680 1.950 -0.002 -0.004 0.044 5.6 4.3 -40.9 0.9
S -1.289 -0.583 0.379 -0.025 0.038 -0.003 15.9 -26.3 3.9 0.7
C 0.501 -0.874 0.359 -0.030 0.000 -0.003 90.4 -23.9 5.8 1.4
B 1.025 -1.492 -1.047 0.031 -0.061 -0.001 -286.8 252.0 -13.3 12.1
O 2.141 -2.185 -1.087 0.015 -0.006 0.009 133.6 -127.6 -164.9 -0.6
O 0.319 -1.123 -2.206 -0.013 0.038 -0.001 181.7 -135.4 40.3 3.8
H -1.456 3.031 1.860 0.010 -0.008 -0.009 0.2 2.9 5.5 0.0
H -0.237 2.341 0.803 -0.017 -0.016 -0.004 37.7 -11.7 -1.8 0.2
H -1.906 2.421 0.269 0.015 0.006 0.003 -19.5 -21.7 0.2 0.2
H 1.032 0.083 0.550 0.019 -0.012 0.035 -31.9 -38.5 -29.0 0.6
H 0.813 -1.537 1.172 -0.016 -0.009 -0.006 -28.6 7.8 0.7 -0.2
H 2.343 -2.449 -2.022 0.000 -0.012 -0.028 -13.3 31.4 128.4 2.0
H -0.481 -0.645 -2.064 -0.018 -0.005 -0.001 -66.3 46.1 38.8 -0.5

Sum of the work: 21.1 kJ/mol. Energy above the relaxed shape: 21.0 kJ/mol

**F/C=C\C=N/C(F)(F)F**

12
positions, displacements, forces, work
F 2.544 0.112 1.628 0.000 0.000 0.000 146.8 419.9 116.3 0.0
C 1.658 -0.524 1.028 -0.109 0.300 -0.055 1130.2 -1155.9 659.6 253.1
C 0.667 -0.519 0.396 0.000 0.000 0.000 -1027.8 339.4 -638.5 0.0
C 0.248 0.863 0.202 0.000 0.000 0.000 -156.4 55.0 -95.8 0.0
N -0.774 1.311 -0.424 0.000 0.000 0.000 7.7 24.8 6.3 0.0
C -1.657 0.385 -1.034 0.000 0.000 0.000 5.1 10.3 1.9 0.0
F -2.642 1.038 -1.631 0.000 0.000 0.000 -0.8 -2.0 0.0 0.0
F -2.215 -0.455 -0.149 0.000 0.000 0.000 1.8 -3.0 1.3 0.0
F -1.054 -0.365 -1.969 0.000 0.000 0.000 1.9 -2.6 1.7 0.0
H 2.133 -1.823 1.262 0.000 0.000 0.000 -147.6 314.3 -77.6 0.0
H 0.097 -1.338 -0.013 0.000 0.000 0.000 40.3 -9.5 25.5 0.0
H 0.885 1.617 0.650 0.000 0.000 0.000 -0.8 9.3 -0.5 0.0

Sum of the work: 253.1 kJ/mol. Energy above the relaxed shape: 293.5 kJ/mol

**CS(=O)(=O)CC(=O)[C@H](O)CC#N**

21
positions, displacements, forces, work
C -1.285 2.185 1.743 0.118 0.118 0.045 -449.9 -199.7 -217.2 43.2
S -1.386 0.259 1.477 0.120 -0.072 0.057 -481.6 377.5 -403.0 54.0
O -2.229 0.016 0.229 0.035 -0.109 0.020 189.4 49.6 272.4 -3.3
O -1.837 -0.306 2.687 0.074 0.005 0.058 41.5 -85.9 108.8 -4.5
C 0.210 -0.041 1.045 0.036 0.103 -0.010 154.2 -530.7 46.1 24.8
C 0.600 0.311 -0.360 0.034 -0.090 -0.056 354.5 1099.8 612.0 60.6
O 1.150 1.619 -0.416 0.072 0.130 0.007 -254.3 -683.8 -48.2 53.8
C 0.324 -0.443 -1.435 0.038 0.019 0.101 -207.2 -344.0 -627.7 38.9
O -0.579 -1.497 -1.241 0.004 0.034 0.051 109.6 -123.8 -3.7 2.0
C 1.650 -1.245 -1.999 0.044 -0.195 0.035 -209.2 1738.5 -52.6 175.0
C 2.224 -1.821 -1.106 -0.031 0.014 -0.123 1015.7 -1020.4 1812.1 134.3
N 2.713 -2.301 -0.030 -0.033 0.107 0.078 -313.6 305.6 -718.9 6.5
H -2.448 2.483 1.877 -0.018 0.076 0.070 248.8 -77.2 -53.4 7.0
H -0.924 2.201 2.720 -0.080 -0.040 0.108 157.2 80.1 109.3 2.0
H -0.924 2.608 0.771 0.001 0.067 -0.075 36.5 -9.8 152.4 6.0
H 0.196 -1.280 1.097 0.026 -0.048 0.019 20.6 269.7 -5.1 6.3
H 0.744 0.271 1.951 -0.078 0.010 0.122 73.2 30.2 -88.7 8.1
H -0.144 0.206 -2.252 -0.050 -0.009 0.054 127.2 -49.5 74.9 0.9
H -1.459 -1.221 -1.021 -0.040 -0.053 -0.054 -65.9 83.8 46.0 2.1
H 2.302 -0.200 -2.416 0.027 0.047 -0.077 -125.8 -276.6 102.0 12.1
H 1.374 -1.634 -2.729 -0.028 0.055 0.161 -421.3 -633.7 -1117.6 101.5

Sum of the work: 731.4 kJ/mol. Energy above the relaxed shape: 721.0 kJ/mol